Bond lengths and angles, computed (isolated molecules, atoms numbered as in the SMILES, hydrogens last)

SCNCCc1ccccc1

| bond | length (Å) |
| --- | --- |
| S1-C2 | 1.845 |
| C2-N3 | 1.433 |
| N3-C4 | 1.452 |
| C4-C5 | 1.526 |
| C5-C6 | 1.505 |
| C6:C7 | 1.396 |
| C7:C8 | 1.389 |
| C8:C9 | 1.392 |
| C9:C10 | 1.390 |
| C10:C11 | 1.392 |
| C11:C6 | 1.394 |

| angle | value (degrees) |
| --- | --- |
| S1-C2-N3 | 117.6 |
| C2-N3-C4 | 114.5 |
| N3-C4-C5 | 110.6 |
| C4-C5-C6 | 112.0 |
| C5-C6-C7 | 120.5 |
| C5-C6-C11 | 120.9 |
| C7-C6-C11 | 118.5 |
| C6-C7-C8 | 120.8 |
| C7-C8-C9 | 120.1 |
| C8-C9-C10 | 119.6 |
| C9-C10-C11 | 120.1 |
| C10-C11-C6 | 120.8 |

SCNCCl

| bond | length (Å) |
| --- | --- |
| S1-C2 | 1.809 |
| C2-N3 | 1.451 |
| N3-C4 | 1.408 |
| C4-Cl5 | 1.843 |

| angle | value (degrees) |
| --- | --- |
| S1-C2-N3 | 112.8 |
| C2-N3-C4 | 116.2 |
| N3-C4-Cl5 | 114.3 |

SCNCc1ccccc1

| bond | length (Å) |
| --- | --- |
| S1-C2 | 1.843 |
| C2-N3 | 1.437 |
| N3-C4 | 1.459 |
| C4-C5 | 1.507 |
| C5:C6 | 1.392 |
| C6:C7 | 1.393 |
| C7:C8 | 1.388 |
| C8:C9 | 1.393 |
| C9:C10 | 1.388 |
| C10:C5 | 1.396 |

| angle | value (degrees) |
| --- | --- |
| S1-C2-N3 | 117.5 |
| C2-N3-C4 | 114.6 |
| N3-C4-C5 | 111.3 |
| C4-C5-C6 | 120.7 |
| C4-C5-C10 | 120.3 |
| C6-C5-C10 | 119.0 |
| C5-C6-C7 | 120.7 |
| C6-C7-C8 | 119.9 |
| C7-C8-C9 | 119.7 |
| C8-C9-C10 | 120.2 |
| C9-C10-C5 | 120.5 |